Enthalpies of isomers, computed (gas phase, 298.15 K):

C17H23F2NO2 (±4 kJ/mol)

isomer,enthalpy above the lowest of these (kJ/mol)
O=C(C[C@@H](O)c1ccccc1)NC1(C(F)F)CCCCCC1,0.0
CCOc1cccc(C[C@@]23CO[C@@H]2[C@@H](C)CCN3C(F)F)c1,174.5
O/C=C/[C@@H]1CC[C@@H](CCO)[C@H](C(F)F)[C@H]1/C=C\n1cccc1,204.8
Cc1ccc(/C(=N\O)C(F)F)c(COC2CCCCCC2)c1,244.9

C15H26F2N2O2 (±4 kJ/mol)

isomer,enthalpy above the lowest of these (kJ/mol)
CC(=O)N[C@@H]1CCC[C@@](C(F)F)([C@@H](O)[C@@H]2CCCNC2)C1,0.0
CCN1CC[C@@H](/C=C/[C@@H]2O[C@H](F)[C@]2(F)CN)[C@H](CCO)C1,208.4

C15H27N (±1.1 kJ/mol)

isomer,enthalpy above the lowest of these (kJ/mol)
CN(C)[C@@H]1CC[C@]23CCCC[C@@H]2CCC[C@H]13,0.0
CN(C)[C@@H]1CC[C@@]23CCCC[C@@H]2CCC[C@H]13,27.9
CN(C)[C@@H]1CC[C@]23CCCC[C@@H]2CCC[C@@H]13,71.8
CN(C)[C@@H]1CC[C@@]23CCCC[C@H]2CCC[C@H]13,77.5

C8H14N2O2 (±0.9 kJ/mol)

isomer,enthalpy above the lowest of these (kJ/mol)
C1CO[C@@H]2N[C@@]23COCN[C@@H]3C1,0.0
C1CO[C@@H]2N[C@@]23COCN[C@H]3C1,9.7
C1CO[C@@H]2N[C@]23COCN[C@@H]3C1,110.7
C1CO[C@@H]2N[C@]23COCN[C@H]3C1,206.5

C3H8BNO3Si (±0.8 kJ/mol)

isomer,enthalpy above the lowest of these (kJ/mol)
O=C(CB(O)O)/N=C\[SiH3],0.0
O=C(CB(O)O)/N=C/[SiH3],3.8

C11H20N5OPS (±1.2 kJ/mol)

isomer,enthalpy above the lowest of these (kJ/mol)
CO[C@@]1(CP(C)C)SCCC[C@H]1/N=C/c1nnn[nH]1,0.0
CO[C@@]1(CP(C)C)SCCC[C@@H]1/N=C/c1nnn[nH]1,0.2
CO[C@@]1(CP(C)C)SCCC[C@@H]1/N=C\c1nnn[nH]1,28.4
CO[C@@]1(CP(C)C)SCCC[C@H]1/N=C\c1nnn[nH]1,30.0

C11H15F2N3OS2 (±1.2 kJ/mol)

isomer,enthalpy above the lowest of these (kJ/mol)
NC(=O)[C@@H]1SCCC[C@H]1C[C@H](c1ncsn1)C(F)F,0.0
NC(=O)[C@@H]1SCCC[C@@H]1C[C@@H](c1ncsn1)C(F)F,1.1
NC(=O)[C@@H]1SCCC[C@H]1C[C@@H](c1ncsn1)C(F)F,4.5
NC(=O)[C@@H]1SCCC[C@@H]1C[C@H](c1ncsn1)C(F)F,6.1

C15H30N4O2S3 (±1.4 kJ/mol)

isomer,enthalpy above the lowest of these (kJ/mol)
CN(C)[C@@H]1SCC[C@@H]2NCC[C@@]21S(=O)(=O)N[C@@]1(CN)CCCSC1,0.0
CN(C)[C@@H]1SCC[C@@H]2NCC[C@@]21S(=O)(=O)N[C@]1(CN)CCCSC1,3.2
CN(C)[C@@H]1SCC[C@@H]2NCC[C@]21S(=O)(=O)N[C@@]1(CN)CCCSC1,28.0
CN(C)[C@@H]1SCC[C@@H]2NCC[C@]21S(=O)(=O)N[C@]1(CN)CCCSC1,43.7